# Cube of single atoms of C and O, C9O10, computed

Start (Å):
O (-0.01, 0.05, -0.00); C (1.43, -0.05, 0.04); O (2.91, -0.02, 0.03); C (3.02, 1.38, 0.05); O (2.99, 2.73, 0.06); C (1.90, 3.00, 0.06); O (0.51, 3.04, 0.01); C (-0.09, 2.15, 0.16); O (-0.07, 0.05, 2.36); C (2.07, 0.09, 2.97); O (3.01, 0.44, 3.03); C (3.13, 1.81, 3.11); O (2.75, 2.98, 3.04); C (1.27, 3.04, 3.18); O (-0.02, 2.77, 3.09); C (-0.06, 1.30, 3.07); O (2.98, -0.01, 1.56); C (3.06, 3.12, 1.61); O (-0.07, 3.05, 1.49)

Relaxed: C2O2, CO2 (carbon dioxide) and 6 CO (carbon monoxide)
Energy released: 6792 kJ/mol, ±2%

Heated to 2200 K, 1.5 ps at each temperature: CO2 (carbon dioxide) and 8 CO


# Heart of single atoms of H, H20

Start (Å):
H (-0.01, 1.09, -0.14); H (0.33, 1.79, 0.03); H (1.34, 2.36, -0.03); H (2.24, 2.20, -0.00); H (2.88, 1.56, 0.10); H (3.17, 0.67, -0.06); H (2.78, -0.17, -0.00); H (2.22, -0.97, 0.00); H (1.56, -1.58, 0.00); H (0.79, -2.15, 0.07); H (0.16, -2.94, 0.03); H (-0.82, -2.16, 0.06); H (-1.63, -1.61, -0.01); H (-2.24, -0.86, 0.03); H (-2.90, -0.17, 0.04); H (-3.10, 0.83, 0.08); H (-2.92, 1.75, 0.06); H (-2.23, 2.17, -0.09); H (-1.28, 2.34, 0.07); H (-0.50, 1.68, 0.10)

Relaxed: 10 H2 (hydrogen)
Energy released: 350 kcal/mol, ±2%


# Pair of linked rings of single atoms of C, H and S, C8H8S8

Start (Å):
S 2.94 -0.00 -0.10
H 2.46 1.43 0.03
C 1.31 2.44 0.03
S 0.02 2.80 0.11
H -1.35 2.43 0.07
C -2.45 1.27 0.02
S -2.79 0.06 0.03
H -2.41 -1.34 0.08
C -1.40 -2.45 -0.06
S 0.06 -2.79 -0.02
H 1.39 -2.45 0.05
C 2.36 -1.38 0.07
S 5.93 0.06 0.04
H 5.38 0.07 1.40
C 4.24 -0.03 2.34
S 3.06 0.01 2.81
H 1.48 0.04 2.52
C 0.46 0.05 1.40
S 0.19 0.05 0.00
H 0.64 -0.09 -1.32
C 1.45 -0.01 -2.54
S 2.93 0.03 -2.79
H 4.24 -0.01 -2.43
C 5.31 -0.03 -1.45

Relaxed: 8 CHS
Energy released: 30.5 eV, ±2%

Relaxed positions (Å):
S (3.00, -1.04, 1.48); H (2.90, 1.61, -1.09); C (2.42, 2.35, -0.42); S (0.92, 2.54, -0.05); H (-2.13, 1.39, 1.16); C (-2.56, 1.75, 0.22); S (-3.15, 1.00, -1.01); H (-1.82, -1.84, -1.74); C (-1.53, -2.81, -2.13); S (-0.41, -3.82, -1.73); H (1.41, -2.57, 0.47); C (2.46, -2.29, 0.73); S (6.00, 1.04, -0.90); H (5.54, 0.46, 2.73); C (5.31, 1.52, 2.71); S (3.99, 2.31, 2.46); H (1.19, 0.22, 2.02); C (0.13, 0.01, 1.72); S (-0.39, -1.25, 0.97); H (-0.16, 0.93, -1.19); C (0.28, 0.13, -1.83); S (1.78, -0.01, -2.24); H (5.21, -1.26, -0.94); C (5.06, -0.19, -1.08)

Heated to 2200 K, 1.5 ps at each temperature: C2H3S2, 2 C2H2S2, CHS and CS


# Table of single atoms of N, N22

Start (Å):
N -2.60 -1.67 -0.05
N -1.44 -1.80 0.01
N -0.19 -1.75 0.04
N 1.08 -1.74 0.05
N 2.36 -1.80 0.02
N 2.53 -0.75 -0.07
N 2.63 0.50 -0.05
N 2.51 1.76 0.01
N 1.39 1.70 -0.04
N 0.14 1.69 -0.11
N -1.11 1.75 0.03
N -2.15 1.60 0.03
N -2.54 0.67 -0.01
N -2.63 -0.54 -0.05
N -2.61 -1.82 -1.36
N -2.57 -1.64 -2.56
N -2.72 1.78 -1.26
N -2.58 1.86 -2.48
N 2.61 -1.80 -1.31
N 2.67 -1.81 -2.70
N 2.63 1.72 -1.34
N 2.74 1.79 -2.50

Relaxed: N8, N6 and 4 N2
Energy released: 73.9 eV, ±2%

Heated to 2200 K, 1.5 ps at each temperature: 11 N2